Reaction thermochemistry (calculated, gas phase, 298.15 K, ±0.03 eV)

reaction: type | reaction enthalpy (eV)
CC(=O)CC(O)=CC(=O)CC(F)F + C (methane) ⇌ CC=C(O)CC(C)=O + O=CCC(F)F: exchange of groups with methane | 0.873
CC(=O)CC(O)=CC(=O)CS(C)=O + O (water) ⇌ CC(=O)CC(O)(O)CC(=O)CS(C)=O: addition of water to the C=C bond | -0.337
CC(=O)CCC(=O)C=C(O)C(=O)O + NO (hydroxylamine) ⇌ CC(=O)CCC(C=C(O)C(=O)O)=NO + O (water): oxime formation | -0.219
CC(=O)CCC(=O)C=CO + NO (hydroxylamine) ⇌ CC(CCC(=O)C=CO)=NO + O (water): oxime formation | -0.416
CC(=O)NCC(=O)C=C(O)C1CO1 + [H][H] (hydrogen) ⇌ CC(=O)NCC(=O)CC(O)C1CO1: hydrogenation of the C=C bond | -0.582
CC(=O)NCC(=O)C=C(O)c1ccc(C)cc1 + [H][H] (hydrogen) ⇌ CC(=O)NCC(O)C=C(O)c1ccc(C)cc1: hydrogenation of the C=O bond | -0.298
CC(=O)NCC(=O)C=C(O)c1ccncc1 + O (water) ⇌ CC(=O)O (acetic acid) + NCC(=O)C=C(O)c1ccncc1: hydrolysis of the C(=O)-N bond | 0.262
CC(=O)OC(O)=CC(=O)CC1CCC1 + O (water) ⇌ CC(=O)OC(O)C(O)C(=O)CC1CCC1: addition of water to the C=C bond | -0.068
CC(=O)OC(O)=CC(=O)CCc1ccccc1 + ClCl (chlorine) ⇌ CC(=O)OC(O)=CC(=O)CCc1cccc(Cl)c1 + Cl (hydrogen chloride): chlorination of the aromatic ring | -1.253
CC(=O)OCC(=O)C=C(O)CN + Cl (hydrogen chloride) ⇌ CC(=O)OCC(=O)C(Cl)C(O)CN: addition of hydrogen chloride to the C=C bond | 0.045
CC(=O)OCC(=O)C=C(O)CO + [H][H] (hydrogen) ⇌ CC(=O)OCC(=O)CC(O)CO: hydrogenation of the C=C bond | -0.752
CC(=O)OCC(=O)C=CO + O (water) ⇌ CC(=O)OCC(O)(O)C=CO: hydration of the carbonyl group | 0.177